Calculated bond dissociation enthalpy by substituent (isolated molecules, 298.15 K, machine-learned potential, ±2 kJ/mol)

{"substituent": "carbamoyl", "molecule": "NC(=O)c1cccc(C(=O)CCl)c1", "product": "NC(=O)c1[c]c(C(=O)CCl)ccc1 + [H]", "bond_dissociation_enthalpy_kj_per_mol": 461}
{"substituent": "cyclopropyl", "molecule": "O=C(CCl)c1cccc(C2CC2)c1", "product": "O=C(CCl)c1[c]c(C2CC2)ccc1 + [H]", "bond_dissociation_enthalpy_kj_per_mol": 466}
{"substituent": "methylthio", "molecule": "CSc1cccc(C(=O)CCl)c1", "product": "CSc1[c]c(C(=O)CCl)ccc1 + [H]", "bond_dissociation_enthalpy_kj_per_mol": 467}
{"substituent": "phenyl", "molecule": "O=C(CCl)c1cccc(-c2ccccc2)c1", "product": "O=C(CCl)c1[c]c(-c2ccccc2)ccc1 + [H]", "bond_dissociation_enthalpy_kj_per_mol": 467}
{"substituent": "acetamido", "molecule": "CC(=O)Nc1cccc(C(=O)CCl)c1", "product": "CC(=O)Nc1[c]c(C(=O)CCl)ccc1 + [H]", "bond_dissociation_enthalpy_kj_per_mol": 467}
{"substituent": "ethyl", "molecule": "CCc1cccc(C(=O)CCl)c1", "product": "CCc1[c]c(C(=O)CCl)ccc1 + [H]", "bond_dissociation_enthalpy_kj_per_mol": 468}
{"substituent": "H", "molecule": "O=C(CCl)c1ccccc1", "product": "O=C(CCl)c1[c]cccc1 + [H]", "bond_dissociation_enthalpy_kj_per_mol": 469}
{"substituent": "acetoxy", "molecule": "CC(=O)Oc1cccc(C(=O)CCl)c1", "product": "CC(=O)Oc1[c]c(C(=O)CCl)ccc1 + [H]", "bond_dissociation_enthalpy_kj_per_mol": 470}
{"substituent": "methoxy", "molecule": "COc1cccc(C(=O)CCl)c1", "product": "COc1[c]c(C(=O)CCl)ccc1 + [H]", "bond_dissociation_enthalpy_kj_per_mol": 470}
{"substituent": "hydroxymethyl", "molecule": "O=C(CCl)c1cccc(CO)c1", "product": "O=C(CCl)c1[c]c(CO)ccc1 + [H]", "bond_dissociation_enthalpy_kj_per_mol": 472}
{"substituent": "mercapto", "molecule": "O=C(CCl)c1cccc(S)c1", "product": "O=C(CCl)c1[c]c(S)ccc1 + [H]", "bond_dissociation_enthalpy_kj_per_mol": 473}
{"substituent": "carboxy", "molecule": "O=C(O)c1cccc(C(=O)CCl)c1", "product": "O=C(O)c1[c]c(C(=O)CCl)ccc1 + [H]", "bond_dissociation_enthalpy_kj_per_mol": 474}
{"substituent": "hydroxy", "molecule": "O=C(CCl)c1cccc(O)c1", "product": "O=C(CCl)c1[c]c(O)ccc1 + [H]", "bond_dissociation_enthalpy_kj_per_mol": 474}
{"substituent": "bromo", "molecule": "O=C(CCl)c1cccc(Br)c1", "product": "O=C(CCl)c1[c]c(Br)ccc1 + [H]", "bond_dissociation_enthalpy_kj_per_mol": 474}
{"substituent": "ethynyl", "molecule": "C#Cc1cccc(C(=O)CCl)c1", "product": "C#Cc1[c]c(C(=O)CCl)ccc1 + [H]", "bond_dissociation_enthalpy_kj_per_mol": 474}
{"substituent": "methylsulfonyl", "molecule": "CS(=O)(=O)c1cccc(C(=O)CCl)c1", "product": "CS(=O)(=O)c1[c]c(C(=O)CCl)ccc1 + [H]", "bond_dissociation_enthalpy_kj_per_mol": 474}
{"substituent": "trifluoromethyl", "molecule": "O=C(CCl)c1cccc(C(F)(F)F)c1", "product": "O=C(CCl)c1[c]c(C(F)(F)F)ccc1 + [H]", "bond_dissociation_enthalpy_kj_per_mol": 475}
{"substituent": "cyano", "molecule": "N#Cc1cccc(C(=O)CCl)c1", "product": "N#Cc1[c]c(C(=O)CCl)ccc1 + [H]", "bond_dissociation_enthalpy_kj_per_mol": 477}
{"substituent": "fluoro", "molecule": "O=C(CCl)c1cccc(F)c1", "product": "O=C(CCl)c1[c]c(F)ccc1 + [H]", "bond_dissociation_enthalpy_kj_per_mol": 481}
{"substituent": "nitro", "molecule": "O=C(CCl)c1cccc([N+](=O)[O-])c1", "product": "O=C(CCl)c1[c]c([N+](=O)[O-])ccc1 + [H]", "bond_dissociation_enthalpy_kj_per_mol": 481}

{"substituent": "dimethylamino", "molecule": "CC(C)COC(=O)c1cccc(N(C)C)c1", "product": "CC(C)COC(=O)c1c[c]cc(N(C)C)c1 + [H]", "bond_dissociation_enthalpy_kj_per_mol": 470}
{"substituent": "aminomethyl", "molecule": "CC(C)COC(=O)c1cccc(CN)c1", "product": "CC(C)COC(=O)c1c[c]cc(CN)c1 + [H]", "bond_dissociation_enthalpy_kj_per_mol": 471}
{"substituent": "isopropyl", "molecule": "CC(C)COC(=O)c1cccc(C(C)C)c1", "product": "CC(C)COC(=O)c1c[c]cc(C(C)C)c1 + [H]", "bond_dissociation_enthalpy_kj_per_mol": 471}
{"substituent": "ethyl", "molecule": "CCc1cccc(C(=O)OCC(C)C)c1", "product": "CCc1c[c]cc(C(=O)OCC(C)C)c1 + [H]", "bond_dissociation_enthalpy_kj_per_mol": 472}
{"substituent": "cyclopropyl", "molecule": "CC(C)COC(=O)c1cccc(C2CC2)c1", "product": "CC(C)COC(=O)c1c[c]cc(C2CC2)c1 + [H]", "bond_dissociation_enthalpy_kj_per_mol": 472}
{"substituent": "methyl", "molecule": "Cc1cccc(C(=O)OCC(C)C)c1", "product": "Cc1c[c]cc(C(=O)OCC(C)C)c1 + [H]", "bond_dissociation_enthalpy_kj_per_mol": 472}
{"substituent": "acetamido", "molecule": "CC(=O)Nc1cccc(C(=O)OCC(C)C)c1", "product": "CC(=O)Nc1c[c]cc(C(=O)OCC(C)C)c1 + [H]", "bond_dissociation_enthalpy_kj_per_mol": 472}
{"substituent": "methylthio", "molecule": "CSc1cccc(C(=O)OCC(C)C)c1", "product": "CSc1c[c]cc(C(=O)OCC(C)C)c1 + [H]", "bond_dissociation_enthalpy_kj_per_mol": 472}
{"substituent": "H", "molecule": "CC(C)COC(=O)c1ccccc1", "product": "CC(C)COC(=O)c1c[c]ccc1 + [H]", "bond_dissociation_enthalpy_kj_per_mol": 472}
{"substituent": "acetyl", "molecule": "CC(=O)c1cccc(C(=O)OCC(C)C)c1", "product": "CC(=O)c1c[c]cc(C(=O)OCC(C)C)c1 + [H]", "bond_dissociation_enthalpy_kj_per_mol": 472}
{"substituent": "hydroxy", "molecule": "CC(C)COC(=O)c1cccc(O)c1", "product": "CC(C)COC(=O)c1c[c]cc(O)c1 + [H]", "bond_dissociation_enthalpy_kj_per_mol": 473}
{"substituent": "mercapto", "molecule": "CC(C)COC(=O)c1cccc(S)c1", "product": "CC(C)COC(=O)c1c[c]cc(S)c1 + [H]", "bond_dissociation_enthalpy_kj_per_mol": 473}
{"substituent": "carbamoyl", "molecule": "CC(C)COC(=O)c1cccc(C(N)=O)c1", "product": "CC(C)COC(=O)c1c[c]cc(C(N)=O)c1 + [H]", "bond_dissociation_enthalpy_kj_per_mol": 473}
{"substituent": "bromo", "molecule": "CC(C)COC(=O)c1cccc(Br)c1", "product": "CC(C)COC(=O)c1c[c]cc(Br)c1 + [H]", "bond_dissociation_enthalpy_kj_per_mol": 473}
{"substituent": "formyl", "molecule": "CC(C)COC(=O)c1cccc(C=O)c1", "product": "CC(C)COC(=O)c1c[c]cc(C=O)c1 + [H]", "bond_dissociation_enthalpy_kj_per_mol": 473}
{"substituent": "ethynyl", "molecule": "C#Cc1cccc(C(=O)OCC(C)C)c1", "product": "C#Cc1c[c]cc(C(=O)OCC(C)C)c1 + [H]", "bond_dissociation_enthalpy_kj_per_mol": 473}
{"substituent": "fluoro", "molecule": "CC(C)COC(=O)c1cccc(F)c1", "product": "CC(C)COC(=O)c1c[c]cc(F)c1 + [H]", "bond_dissociation_enthalpy_kj_per_mol": 474}
{"substituent": "methylsulfonyl", "molecule": "CC(C)COC(=O)c1cccc(S(C)(=O)=O)c1", "product": "CC(C)COC(=O)c1c[c]cc(S(C)(=O)=O)c1 + [H]", "bond_dissociation_enthalpy_kj_per_mol": 475}
{"substituent": "trifluoromethyl", "molecule": "CC(C)COC(=O)c1cccc(C(F)(F)F)c1", "product": "CC(C)COC(=O)c1c[c]cc(C(F)(F)F)c1 + [H]", "bond_dissociation_enthalpy_kj_per_mol": 475}
{"substituent": "nitro", "molecule": "CC(C)COC(=O)c1cccc([N+](=O)[O-])c1", "product": "CC(C)COC(=O)c1c[c]cc([N+](=O)[O-])c1 + [H]", "bond_dissociation_enthalpy_kj_per_mol": 476}

{"substituent": "bromo", "molecule": "NC(CF)CBr", "product": "[NH2] + FC[CH]CBr", "bond_dissociation_enthalpy_kj_per_mol": 356}
{"substituent": "tert-butyl", "molecule": "CC(C)(C)CC(N)CF", "product": "CC(C)(C)C[CH]CF + [NH2]", "bond_dissociation_enthalpy_kj_per_mol": 356}
{"substituent": "methylsulfonyl", "molecule": "CS(=O)(=O)CC(N)CF", "product": "CS(=O)(=O)C[CH]CF + [NH2]", "bond_dissociation_enthalpy_kj_per_mol": 359}
{"substituent": "chloro", "molecule": "NC(CF)CCl", "product": "[NH2] + FC[CH]CCl", "bond_dissociation_enthalpy_kj_per_mol": 363}
{"substituent": "trifluoromethyl", "molecule": "NC(CF)CC(F)(F)F", "product": "[NH2] + FC[CH]CC(F)(F)F", "bond_dissociation_enthalpy_kj_per_mol": 363}
{"substituent": "isopropyl", "molecule": "CC(C)CC(N)CF", "product": "CC(C)C[CH]CF + [NH2]", "bond_dissociation_enthalpy_kj_per_mol": 364}
{"substituent": "aminomethyl", "molecule": "NCCC(N)CF", "product": "NCC[CH]CF + [NH2]", "bond_dissociation_enthalpy_kj_per_mol": 364}
{"substituent": "ethyl", "molecule": "CCCC(N)CF", "product": "CCC[CH]CF + [NH2]", "bond_dissociation_enthalpy_kj_per_mol": 365}
{"substituent": "nitro", "molecule": "NC(CF)C[N+](=O)[O-]", "product": "[NH2] + O=[N+]([O-])C[CH]CF", "bond_dissociation_enthalpy_kj_per_mol": 366}
{"substituent": "carbamoyl", "molecule": "NC(=O)CC(N)CF", "product": "NC(=O)C[CH]CF + [NH2]", "bond_dissociation_enthalpy_kj_per_mol": 368}
{"substituent": "vinyl", "molecule": "C=CCC(N)CF", "product": "C=CC[CH]CF + [NH2]", "bond_dissociation_enthalpy_kj_per_mol": 368}
{"substituent": "hydroxymethyl", "molecule": "NC(CF)CCO", "product": "[NH2] + OCC[CH]CF", "bond_dissociation_enthalpy_kj_per_mol": 368}
{"substituent": "amino", "molecule": "NCC(N)CF", "product": "NC[CH]CF + [NH2]", "bond_dissociation_enthalpy_kj_per_mol": 369}
{"substituent": "phenyl", "molecule": "NC(CF)Cc1ccccc1", "product": "[NH2] + FC[CH]Cc1ccccc1", "bond_dissociation_enthalpy_kj_per_mol": 369}
{"substituent": "carboxy", "molecule": "NC(CF)CC(=O)O", "product": "[NH2] + O=C(O)C[CH]CF", "bond_dissociation_enthalpy_kj_per_mol": 370}
{"substituent": "acetyl", "molecule": "CC(=O)CC(N)CF", "product": "CC(=O)C[CH]CF + [NH2]", "bond_dissociation_enthalpy_kj_per_mol": 370}
{"substituent": "fluoro", "molecule": "NC(CF)CF", "product": "[NH2] + FC[CH]CF", "bond_dissociation_enthalpy_kj_per_mol": 370}
{"substituent": "acetoxy", "molecule": "CC(=O)OCC(N)CF", "product": "CC(=O)OC[CH]CF + [NH2]", "bond_dissociation_enthalpy_kj_per_mol": 371}
{"substituent": "acetamido", "molecule": "CC(=O)NCC(N)CF", "product": "CC(=O)NC[CH]CF + [NH2]", "bond_dissociation_enthalpy_kj_per_mol": 373}
{"substituent": "hydroxy", "molecule": "NC(CO)CF", "product": "[NH2] + OC[CH]CF", "bond_dissociation_enthalpy_kj_per_mol": 375}